**Calculated bond lengths and angles of O=C(Nc1ccno1)N[C@H]1C[C@@H](F)C1 (isolated molecules, atoms numbered as in the SMILES, hydrogens last)**

bond,length (Å)
O1=C2,1.216
C2-N3,1.403
N3-C4,1.368
C4:C5,1.363
C5:C6,1.415
C6:N7,1.306
N7:O8,1.416
C2-N9,1.351
N9-C10,1.437
C10-C11,1.541
C11-C12,1.531
C12-F13,1.378
C12-C14,1.530
O8:C4,1.338
C14-C10,1.548

angle,value (degrees)
O1-C2-N3,118.3
O1-C2-N9,124.7
N3-C2-N9,117.0
C2-N3-C4,132.1
N3-C4-C5,130.9
N3-C4-O8,118.6
C5-C4-O8,110.5
C4-C5-C6,102.8
C5-C6-N7,113.4
C6-N7-O8,104.3
N7-O8-C4,108.9
C2-N9-C10,120.7
N9-C10-C11,116.7
N9-C10-C14,119.4